Weakest bonds of unstable molecules, calculated (isolated molecules, 298.15 K, ±2 kJ/mol)

| molecule | weakest bond | bond dissociation enthalpy (kJ/mol) |
| --- | --- | --- |
| O=CCO[N+](=O)[O-] | N-O | 167.0 |
| O=Cc1ccc(O[N+](=O)[O-])cc1 | N-O | 71.9 |
| COc1ccc(COOC(C)=O)cc1 | O-O | 155.2 |
| COC(=O)CC(=O)OO | O-O | 193.4 |
| CS(=O)C=CCOO | O-O | 188.3 |
| COCOO | O-O | 182.6 |
| NCN1CCN([N+](=O)[O-])CC1 | N-N | 203.9 |
| O=[N+]([O-])Nc1ccc(F)cc1 | N-N | 142.6 |
| O=C(O)c1cccnc1OO | O-O | 115.0 |